**Calculated molecules in contact (isolated molecules, best geometry found, against the relaxed molecules far apart, ±0.1 kcal/mol)**

pair: binding energy (kcal/mol), closest contact
chloride ([Cl-]) with hydrazine (NN): 16.1, Cl···H 2.45 Å
NCCC=S with fluoroform (FC(F)F): 4.0, N···H 2.58 Å
CS[C@@H]1N[C@@H]1C with hydrogen cyanide (C#N): 7.4, N···H 2.09 Å
COCC=C=O with methylamine (CN): 4.3, H···N 2.54 Å
methylammonium (C[NH3+]) with hydrogen fluoride (F): 11.4, H···F 1.83 Å
C#CC(=C)C=C with methanol (CO): 4.1, C···H 2.40 Å
C=C[C@@H](O)CC with bromomethane (CBr): 4.0, H···Br 2.59 Å
C=CCCC=O with dimethyl sulfide (CSC): 5.2, O···H 2.49 Å

7
[Cl-] and NN, binding energy 16.1 kcal/mol
Cl 1.7700 -1.4268 1.1240
N -0.9464 0.1935 0.2172
N 0.0058 0.5642 -0.8145
H -1.5453 -0.4974 -0.2161
H -0.4095 -0.3225 0.9169
H 0.2943 1.5044 -0.5770
H 0.8312 -0.0153 -0.6506

17
NCCC=S and FC(F)F, binding energy 4.0 kcal/mol
N 0.8581 -0.7859 -0.3714
C -0.2536 -1.3162 -1.1537
C -1.4818 -0.4174 -0.9944
C -1.9776 -0.4483 0.4135
S -1.8970 0.7699 1.4709
H 0.6938 -0.9135 0.6197
H 1.7124 -1.2799 -0.5895
H -0.5235 -2.3463 -0.8942
H 0.0397 -1.3134 -2.2023
H -1.2286 0.6024 -1.2777
H -2.2724 -0.7886 -1.6517
H -2.3878 -1.4054 0.7373
F 1.5559 1.0649 2.1455
C 1.6982 1.9192 1.1276
F 1.5285 3.1532 1.5990
F 2.9488 1.8152 0.6779
H 0.9870 1.6901 0.3436

18
CS[C@@H]1N[C@@H]1C and C#N, binding energy 7.4 kcal/mol
C 0.5379 2.4730 0.2275
S 1.3007 0.8797 0.5824
C 0.8077 0.0231 -0.8865
N -0.5895 -0.4549 -0.9647
C 0.5127 -1.4278 -0.8610
C 0.5683 -2.2582 0.3872
H -0.5370 2.3609 0.1060
H 0.9734 2.9219 -0.6620
H 0.7315 3.1143 1.0834
H 1.2296 0.4200 -1.8017
H -0.9189 -0.3870 -1.9208
H 0.7641 -1.9532 -1.7745
H 0.2824 -1.6709 1.2557
H 1.5767 -2.6404 0.5438
H -0.1099 -3.1064 0.3019
C -2.3644 0.5507 1.4471
N -2.9892 1.0566 2.2755
H -1.7762 0.0985 0.6605